Geometry and vibrations, computed (isolated molecules, Å, at the energy minimum)

**O=C(N[C@H]1C[C@H]2NCNC[C@H]2N1)c1cccnc1N/C=N/O, C13H19N7O2**

Harmonic vibrations (cm^-1): 33, 48, 67, 76, 103, 119, 130, 156, 176, 186, 195, 218, 240, 257, 314, 345, 357, 370, 380, 393, 414, 437, 460, 495, 524, 548, 568, 573, 583, 597, 618, 672, 679, 704, 749, 753, 765, 772, 806, 817, 819, 839, 846, 875, 900, 906, 948, 952, 960, 976, 994, 1008, 1024, 1035, 1044, 1069, 1085, 1089, 1090, 1132, 1144, 1151, 1160, 1168, 1171, 1195, 1222, 1256, 1270, 1288, 1293, 1299, 1311, 1319, 1322, 1328, 1343, 1359, 1363, 1381, 1384, 1404, 1412, 1458, 1475, 1480, 1485, 1490, 1491, 1497, 1516, 1541, 1543, 1550, 1624, 1641, 1727, 1729, 3014, 3030, 3032, 3042, 3068, 3076, 3092, 3115, 3128, 3158, 3180, 3189, 3220, 3437, 3498, 3507, 3578, 3612, 3621
Zero-point energy: 215.4 kcal/mol
Entropy at 298.15 K (vibrations below 60 cm^-1 counted as 60): 575.3 J/(mol K)
Rotational constants (GHz): 0.582, 0.188, 0.168

41
C13H19N7O2
O -0.644 -1.062 -0.036
C -1.066 -0.178 -0.767
N -1.140 1.131 -0.399
C -0.458 1.627 0.779
C -1.060 1.156 2.129
C 0.146 0.702 2.953
N 0.229 -0.755 2.937
C 1.549 -1.247 3.286
N 2.660 -0.721 2.504
C 2.672 0.735 2.541
C 1.328 1.375 2.219
N 0.975 1.277 0.796
C -1.653 -0.485 -2.108
C -2.970 -0.113 -2.357
C -3.620 -0.552 -3.501
C -2.915 -1.380 -4.361
N -1.640 -1.716 -4.173
C -1.010 -1.267 -3.086
N 0.318 -1.678 -3.025
C 1.392 -0.945 -2.561
N 1.239 0.183 -1.994
O 2.471 0.718 -1.584
H -1.194 1.771 -1.174
H -0.522 2.713 0.721
H -1.761 0.335 1.989
H -1.591 1.977 2.608
H 0.094 1.033 3.993
H -0.043 -1.100 2.022
H 1.742 -0.986 4.329
H 1.547 -2.332 3.204
H 2.600 -1.053 1.549
H 2.958 1.036 3.552
H 3.438 1.108 1.861
H 1.362 2.438 2.480
H 1.008 0.286 0.559
H -3.490 0.490 -1.624
H -4.646 -0.286 -3.706
H -3.383 -1.789 -5.246
H 0.529 -2.331 -3.762
H 2.366 -1.403 -2.700
H 2.184 1.285 -0.846

**O=C(N[C@H]1C[C@@H]2NCNC[C@H]2N1)c1cccnc1N/C=N/O, C13H19N7O2**

Harmonic vibrations (cm^-1): 18, 34, 53, 81, 96, 103, 135, 154, 160, 181, 197, 219, 235, 254, 282, 344, 347, 367, 379, 387, 408, 440, 450, 491, 511, 527, 536, 560, 577, 588, 597, 617, 666, 672, 735, 749, 757, 769, 794, 804, 809, 828, 865, 888, 917, 936, 945, 948, 954, 975, 993, 1002, 1037, 1039, 1061, 1074, 1085, 1099, 1116, 1122, 1143, 1154, 1173, 1179, 1183, 1187, 1206, 1248, 1260, 1266, 1287, 1298, 1300, 1320, 1330, 1337, 1343, 1353, 1378, 1380, 1396, 1406, 1421, 1433, 1457, 1477, 1483, 1485, 1499, 1502, 1505, 1518, 1527, 1541, 1624, 1639, 1726, 1743, 2926, 3008, 3031, 3051, 3059, 3081, 3095, 3121, 3125, 3161, 3180, 3191, 3219, 3485, 3509, 3519, 3524, 3594, 3613
Zero-point energy: 214.7 kcal/mol
Entropy at 298.15 K (vibrations below 60 cm^-1 counted as 60): 582.6 J/(mol K)
Rotational constants (GHz): 0.674, 0.150, 0.134

41
C13H19N7O2
O -2.417 0.655 0.902
C -2.045 -0.253 0.182
N -0.859 -0.914 0.374
C 0.078 -0.382 1.332
C 1.290 -1.319 1.537
C 2.468 -0.483 1.065
N 3.789 -0.823 1.548
C 4.723 0.202 1.069
N 4.363 1.595 1.302
C 3.008 1.923 0.854
C 2.023 0.924 1.435
N 0.663 0.921 0.912
C -2.922 -0.842 -0.882
C -3.252 -2.188 -0.785
C -4.209 -2.741 -1.625
C -4.822 -1.900 -2.539
N -4.497 -0.616 -2.686
C -3.558 -0.097 -1.893
N -3.305 1.245 -2.156
C -2.069 1.857 -2.095
N -1.038 1.210 -1.726
O 0.097 2.034 -1.665
H -0.466 -1.317 -0.463
H -0.480 -0.251 2.258
H 1.177 -2.256 0.995
H 1.403 -1.559 2.595
H 2.512 -0.517 -0.030
H 3.789 -0.835 2.563
H 5.699 0.021 1.513
H 4.809 0.066 -0.011
H 4.459 1.815 2.286
H 2.979 1.865 -0.238
H 2.781 2.951 1.136
H 2.047 1.013 2.534
H 0.088 1.676 1.267
H -2.774 -2.788 -0.022
H -4.486 -3.782 -1.558
H -5.601 -2.265 -3.195
H -3.949 1.618 -2.834
H -2.045 2.910 -2.354
H 0.552 1.625 -0.905

**CSc1cccc2ccc(CO)cc12, C12H12OS**

Harmonic vibrations (cm^-1): 45, 68, 75, 110, 156, 176, 190, 193, 270, 291, 340, 360, 400, 432, 449, 491, 523, 559, 579, 668, 684, 725, 742, 766, 804, 844, 851, 896, 920, 932, 978, 984, 986, 994, 994, 1009, 1070, 1075, 1163, 1165, 1188, 1202, 1228, 1254, 1278, 1342, 1353, 1366, 1397, 1409, 1421, 1472, 1473, 1483, 1492, 1513, 1542, 1611, 1636, 1674, 3027, 3046, 3092, 3138, 3147, 3174, 3177, 3178, 3192, 3196, 3205, 3831
Zero-point energy: 131.1 kcal/mol
Entropy at 298.15 K (vibrations below 60 cm^-1 counted as 60): 474.1 J/(mol K)
Rotational constants (GHz): 0.877, 0.468, 0.326

26
C12H12OS
C 1.357 2.312 2.085
S 1.831 0.584 2.326
C 0.318 -0.205 1.847
C -0.493 -0.729 2.827
C -1.710 -1.363 2.500
C -2.106 -1.456 1.192
C -1.294 -0.939 0.155
C -1.683 -1.043 -1.206
C -0.887 -0.553 -2.204
C 0.352 0.062 -1.896
C 1.214 0.576 -3.014
O 1.495 -0.421 -3.987
C 0.750 0.170 -0.587
C -0.060 -0.314 0.474
H 2.225 2.913 2.347
H 1.088 2.501 1.048
H 0.527 2.570 2.737
H -0.189 -0.641 3.861
H -2.331 -1.762 3.290
H -3.045 -1.927 0.932
H -2.627 -1.518 -1.439
H -1.184 -0.641 -3.240
H 0.695 1.364 -3.559
H 2.135 1.001 -2.606
H 1.916 -1.157 -3.538
H 1.706 0.616 -0.344